Enthalpies of isomers, computed (isolated molecules, 298.15 K, ±0.2 kcal/mol):

C16H24N4O

{"isomer": "O=C(N[C@@]12CCC[C@H]3NCCCC[C@@]31CC2)c1cnc[nH]1", "enthalpy_above_the_lowest_of_these_kcal_per_mol": 24.7}
{"isomer": "O=C(N[C@@]12CCC[C@@H]3NCCCC[C@@]31CC2)c1cnc[nH]1", "enthalpy_above_the_lowest_of_these_kcal_per_mol": 15.7}
{"isomer": "O=C(N[C@@]12CCC[C@H]3NCCCC[C@]31CC2)c1cnc[nH]1", "enthalpy_above_the_lowest_of_these_kcal_per_mol": 3.1}
{"isomer": "O=C(N[C@@]12CCC[C@@H]3NCCCC[C@]31CC2)c1cnc[nH]1", "enthalpy_above_the_lowest_of_these_kcal_per_mol": 0.0}

C12H12OS

{"isomer": "S[C@H]1C=C[C@H](Oc2ccccc2)C=C1", "enthalpy_above_the_lowest_of_these_kcal_per_mol": 0.5}
{"isomer": "S[C@H]1C=C[C@@H](Oc2ccccc2)C=C1", "enthalpy_above_the_lowest_of_these_kcal_per_mol": 0.0}

C6H10O2

{"isomer": "CC/C=C\\C(=O)CO", "enthalpy_above_the_lowest_of_these_kcal_per_mol": 2.0}
{"isomer": "CC/C=C/C(=O)CO", "enthalpy_above_the_lowest_of_these_kcal_per_mol": 0.0}

C8H10ClF3O2

{"isomer": "C=C[C@@H](CCl)OC/C=C/OC(F)(F)F", "enthalpy_above_the_lowest_of_these_kcal_per_mol": 0.4}
{"isomer": "C=C[C@@H](CCl)OC/C=C\\OC(F)(F)F", "enthalpy_above_the_lowest_of_these_kcal_per_mol": 0.0}